Relaxed molecules: calculated positions (pm); atoms in the order of the SMILES, hydrogens last

CC(=O)N[C@@H](Cl)CCC#N

Angles: C1–C2–O3 124°, C1–C2–N4 114°, O3–C2–N4 122°, C2–N4–C5 122°, N4–C5–Cl6 111°, N4–C5–C7 114°, Cl6–C5–C7 108°, C5–C7–C8 112°, C7–C8–C9 113°, C8–C9–N10 179°

atom x y z
C1 -146.9 206.4 -99.9
C2 -140.2 62.1 -58.6
O3 -226.5 6.2 6.4
N4 -24.8 -2.2 -96.6
C5 2.9 -135.5 -56.3
Cl6 33.5 -240.3 -200.0
C7 122.0 -147.1 37.2
C8 100.4 -68.0 166.8
C9 114.0 76.6 148.5
N10 126.4 190.4 132.5
H11 -111.7 220.5 -202.0
H12 -249.3 241.0 -90.7
H13 -83.1 264.5 -33.2
H14 47.2 50.7 -142.7
H15 -87.6 -173.3 -9.7
H16 212.4 -113.4 -13.4
H17 135.8 -252.2 62.3
H18 173.8 -98.6 241.3
H19 1.4 -87.9 207.9

C=C(/C=C/COC)C(N)=O

Angles: C1–C2–C3 121°, C1–C2–C8 119°, C3–C2–C8 120°, C2–C3–C4 126°, C3–C4–C5 124°, C4–C5–O6 111°, C5–O6–C7 111°, C2–C8–N9 115°, C2–C8–O10 123°, N9–C8–O10 122°

atom x y z
C1 -265.5 17.6 -114.4
C2 -154.6 -50.0 -80.3
C3 -47.7 14.6 -4.7
C4 64.8 -44.0 37.8
C5 171.7 27.5 113.0
O6 138.7 162.9 131.4
C7 240.5 231.6 200.1
C8 -141.8 -194.8 -118.0
N9 -185.9 -225.3 -243.3
O10 -98.5 -279.6 -42.2
H11 -277.5 121.2 -85.7
H12 -346.7 -29.6 -167.7
H13 -62.7 119.6 16.9
H14 81.6 -149.4 20.3
H15 186.8 -21.4 210.3
H16 266.7 18.9 58.4
H17 334.5 229.1 144.0
H18 257.7 188.4 299.1
H19 208.3 334.7 211.2
H20 -171.1 -319.4 -275.1
H21 -199.1 -152.8 -311.2

CS(=O)(=O)/C=N/CF

Angles: C1–S2–O3 109°, C1–S2–O4 109°, C1–S2–C5 104°, O3–S2–O4 120°, O3–S2–C5 107°, O4–S2–C5 106°, S2–C5–N6 120°, C5–N6–C7 119°, N6–C7–F8 114°

atom x y z
C1 23.2 205.3 34.3
S2 -20.6 116.9 -111.3
O3 83.8 131.4 -208.2
O4 -155.9 148.0 -146.3
C5 -19.6 -53.5 -61.1
N6 9.4 -84.1 57.8
C7 9.3 -221.8 95.7
F8 -23.7 -307.8 -6.9
H9 -51.2 187.0 111.2
H10 23.0 309.7 4.0
H11 122.1 174.5 66.7
H12 -45.6 -122.5 -141.2
H13 -63.4 -235.3 175.5
H14 109.2 -247.9 130.4

C=C(C)[C@@H]1C(=O)OC[C@H]1c1ccc(C#N)cc1

Angles: C1–C2–C3 123°, C1–C2–C4 120°, C3–C2–C4 118°, C2–C4–C5 115°, C2–C4–C9 116°, C5–C4–C9 102°, C4–C5–O6 128°, C4–C5–O7 110°, O6–C5–O7 122°, C5–O7–C8 110°, O7–C8–C9 105°, C4–C9–C8 101°, C4–C9–C10 115°, C8–C9–C10 115°, C9–C10–C11 121°, C9–C10–C17 120°, C11–C10–C17 119°, C10–C11–C12 121°, C11–C12–C13 120°, C12–C13–C14 120°, C12–C13–C16 120°, C14–C13–C16 120°, C13–C14–N15 180°, C13–C16–C17 120°, C10–C17–C16 121°

atom x y z
C1 131.0 -111.0 223.0
C2 70.9 8.0 217.6
C3 -21.0 56.9 325.6
C4 92.2 97.4 99.0
C5 121.9 242.8 133.5
O6 183.7 285.5 226.4
O7 66.8 323.9 39.5
C8 1.9 245.7 -61.7
C9 -27.5 110.7 3.8
C10 -45.7 -3.5 -91.8
C11 53.6 -37.0 -184.3
C12 36.9 -143.5 -271.3
C13 -80.7 -218.8 -266.9
C14 -98.6 -328.9 -357.0
N15 -112.5 -417.8 -429.8
C16 -180.5 -186.8 -174.9
C17 -162.3 -79.7 -88.4
H18 114.9 -178.1 306.3
H19 198.3 -143.7 144.9
H20 -34.8 -19.5 401.7
H21 20.2 146.2 372.5
H22 -119.2 83.3 285.9
H23 178.7 61.8 42.2
H24 69.3 235.6 -146.8
H25 -87.4 299.1 -92.8
H26 -118.2 120.9 63.7
H27 145.4 20.0 -188.6
H28 113.9 -168.8 -342.6
H29 -271.1 -245.5 -171.5
H30 -239.7 -55.3 -16.9

CC(=O)NC(=O)N[N+](=O)[O-]

Angles: C1–C2–O3 124°, C1–C2–N4 119°, O3–C2–N4 117°, C2–N4–C5 127°, N4–C5–O6 128°, N4–C5–N7 116°, O6–C5–N7 116°, C5–N7–N8 131°, N7–N8–O9 119°, N7–N8–O10 115°, O9–N8–O10 127°

atom x y z
C1 -182.0 38.3 167.7
C2 -157.3 70.3 23.7
O3 -234.8 130.2 -46.6
N4 -36.0 28.7 -35.2
C5 65.2 -39.8 23.9
O6 71.0 -79.4 137.8
N7 177.7 -67.6 -57.2
N8 202.7 -41.7 -190.2
O9 118.7 18.4 -254.9
O10 309.4 -82.5 -230.7
H11 -179.3 -69.1 183.9
H12 -279.0 78.8 194.0
H13 -104.1 81.2 230.2
H14 -24.7 53.6 -132.6
H15 252.4 -119.4 -13.7

C=CCc1cccnc1Cc1ccccc1

Angles: C1–C2–C3 126°, C2–C3–C4 115°, C3–C4–C5 120°, C3–C4–C9 122°, C5–C4–C9 118°, C4–C5–C6 120°, C5–C6–C7 118°, C6–C7–N8 123°, C7–N8–C9 118°, C4–C9–N8 123°, C4–C9–C10 121°, N8–C9–C10 116°, C9–C10–C11 113°, C10–C11–C12 121°, C10–C11–C16 121°, C12–C11–C16 119°, C11–C12–C13 121°, C12–C13–C14 120°, C13–C14–C15 120°, C14–C15–C16 120°, C11–C16–C15 121°

atom x y z
C1 73.3 289.6 -186.5
C2 0.3 284.4 -75.1
C3 18.6 186.5 37.7
C4 127.9 85.7 16.2
C5 254.3 106.2 70.1
C6 354.8 13.0 48.0
C7 324.5 -98.7 -28.2
N8 204.0 -120.7 -81.6
C9 107.7 -30.2 -60.3
C10 -26.2 -61.1 -122.1
C11 -126.3 -115.0 -22.3
C12 -256.0 -64.1 -17.3
C13 -348.8 -114.3 73.5
C14 -312.7 -216.3 160.6
C15 -183.4 -267.9 156.2
C16 -90.9 -217.5 65.6
H17 154.4 220.3 -204.6
H18 53.2 363.9 -262.3
H19 -79.8 356.3 -61.5
H20 -76.4 135.7 56.0
H21 39.7 242.9 129.0
H22 273.5 194.9 129.1
H23 453.9 26.3 88.8
H24 399.4 -174.3 -47.7
H25 -9.0 -135.0 -200.4
H26 -67.1 28.4 -169.2
H27 -284.3 15.5 -85.0
H28 -448.9 -73.7 76.0
H29 -384.4 -255.6 231.2
H30 -154.7 -347.4 223.5
H31 9.5 -257.8 62.2

c1cc(C2CCC2)cc(C2CC2)c1

Angles: C2–C1–C13 120°, C1–C2–C3 120°, C2–C3–C4 121°, C2–C3–C8 118°, C4–C3–C8 121°, C3–C4–C5 120°, C3–C4–C7 120°, C5–C4–C7 87°, C4–C5–C6 88°, C5–C6–C7 88°, C4–C7–C6 88°, C3–C8–C9 122°, C8–C9–C10 120°, C8–C9–C13 118°, C10–C9–C13 122°, C9–C10–C11 121°, C9–C10–C12 121°, C11–C10–C12 59°, C10–C11–C12 60°, C10–C12–C11 60°, C1–C13–C9 120°

atom x y z
C1 -63.4 -158.7 -198.4
C2 -104.0 -179.0 -66.8
C3 -65.8 -89.9 33.2
C4 -109.1 -110.9 175.0
C5 -4.2 -113.4 289.0
C6 -108.2 -44.8 380.0
C7 -180.2 3.2 252.2
C8 13.6 19.5 -2.0
C9 55.0 41.5 -133.1
C10 138.9 159.8 -164.4
C11 246.5 151.8 -269.8
C12 123.1 232.4 -295.7
C13 15.4 -49.5 -231.6
H14 -93.5 -228.4 -275.5
H15 -165.5 -264.3 -41.7
H16 -170.3 -201.1 181.0
H17 78.4 -46.1 266.1
H18 35.8 -210.1 318.6
H19 -168.1 -118.3 433.6
H20 -72.9 30.4 450.2
H21 -288.8 5.1 250.9
H22 -142.2 100.2 220.1
H23 44.1 89.9 74.5
H24 161.5 221.8 -78.8
H25 257.2 57.4 -321.3
H26 338.9 204.4 -251.3
H27 131.3 340.0 -294.8
H28 50.1 192.6 -364.7
H29 46.0 -35.3 -334.4

O=C[C@@H]1C=CCC[C@@H]1CCl

Angles: O1–C2–C3 126°, C2–C3–C4 107°, C2–C3–C8 116°, C4–C3–C8 111°, C3–C4–C5 123°, C4–C5–C6 124°, C5–C6–C7 112°, C6–C7–C8 110°, C3–C8–C7 110°, C3–C8–C9 114°, C7–C8–C9 110°, C8–C9–Cl10 112°

atom x y z
O1 -210.0 56.9 -132.4
C2 -202.9 -31.0 -49.8
C3 -75.3 -85.6 10.7
C4 -77.3 -48.1 157.0
C5 5.2 42.5 210.0
C6 108.3 117.5 131.2
C7 86.2 104.4 -19.0
C8 54.7 -40.5 -56.0
C9 56.5 -57.5 -206.7
Cl10 19.4 -226.1 -255.4
H11 -295.0 -76.9 -9.4
H12 -83.8 -194.5 3.6
H13 -150.1 -97.7 219.9
H14 -1.0 62.7 316.3
H15 207.5 79.6 158.0
H16 107.3 222.5 160.6
H17 3.0 167.7 -50.2
H18 175.0 138.3 -72.8
H19 133.7 -104.1 -14.6
H20 -17.1 5.7 -255.2
H21 155.5 -35.8 -245.9